Conformers, calculated (gas phase, atoms numbered as in the SMILES, hydrogens last, from a machine-learned potential, ±0.4 kJ/mol)

CC(=O)Oc1ccc2ccc(S(C)(=O)=O)cc2n1:

{"conformer": "1", "shape": "C1-C2-O4-C5 180°; C2-O4-C5-C6 64°; C10-C11-S12-C13 -87°", "relative_energy_kj_per_mol": 0.00}
{"conformer": "2", "shape": "C1-C2-O4-C5 -180°; C2-O4-C5-C6 -59°; C10-C11-S12-C13 -84°", "relative_energy_kj_per_mol": 0.51}
{"conformer": "3", "shape": "C1-C2-O4-C5 174°; C2-O4-C5-C6 92°; C10-C11-S12-C13 -88°", "relative_energy_kj_per_mol": 0.83}
{"conformer": "4", "shape": "C1-C2-O4-C5 173°; C2-O4-C5-C6 103°; C10-C11-S12-C13 -86°", "relative_energy_kj_per_mol": 1.00}

CN(CS(C)(=O)=O)c1ccccn1:

{"conformer": "1", "shape": "C1-N2-C3-S4 -77°; N2-C3-S4-C5 -65°; C1-N2-C8-C9 -3°", "relative_energy_kj_per_mol": 0.00}
{"conformer": "2", "shape": "C1-N2-C3-S4 79°; N2-C3-S4-C5 65°; C1-N2-C8-C9 3°", "relative_energy_kj_per_mol": 0.12}